Computed bond strengths of CC(=O)NC1CNC(P(C)C)CC1S(=O)(=O)C(F)(F)c1nnno1 (gas phase, 298.15 K, some bonds left out, from a machine-learned potential, ±0.8 kcal/mol)

bond: radicals formed; bond dissociation enthalpy (kcal/mol)
N-H: CC(=O)[N]C1CNC(P(C)C)CC1S(=O)(=O)C(F)(F)c1nnno1 + [H]; 106.5
C-F: CC(=O)NC1CNC(P(C)C)CC1S(=O)(=O)[C](F)c1nnno1 + [F]; 101.9
C-H: CC(=O)NC1CNC(P(C)C)[CH]C1S(=O)(=O)C(F)(F)c1nnno1 + [H]; 99.7
C-H: [CH2]C(=O)NC1CNC(P(C)C)CC1S(=O)(=O)C(F)(F)c1nnno1 + [H]; 98.5
C-H: [CH2]P(C)C1CC(S(=O)(=O)C(F)(F)c2nnno2)C(NC(C)=O)CN1 + [H]; 97.7
C-N: C[C]=O + CP(C)C1CC(S(=O)(=O)C(F)(F)c2nnno2)C([NH])CN1; 97.4
N-H: CC(=O)NC1C[N]C(P(C)C)CC1S(=O)(=O)C(F)(F)c1nnno1 + [H]; 96.7
C-H: CC(=O)N[C]1CNC(P(C)C)CC1S(=O)(=O)C(F)(F)c1nnno1 + [H]; 95.4
C-H: CC(=O)NC1[CH]NC(P(C)C)CC1S(=O)(=O)C(F)(F)c1nnno1 + [H]; 92.8
C-H: CC(=O)NC1CNC(P(C)C)C[C]1S(=O)(=O)C(F)(F)c1nnno1 + [H]; 92.1
C-C: [CH3] + CP(C)C1CC(S(=O)(=O)C(F)(F)c2nnno2)C(N[C]=O)CN1; 90.3
C-H: CC(=O)NC1CN[C](P(C)C)CC1S(=O)(=O)C(F)(F)c1nnno1 + [H]; 87.4
C-P: C[P]C1CC(S(=O)(=O)C(F)(F)c2nnno2)C(NC(C)=O)CN1 + [CH3]; 75.2
C-S: CC(=O)NC1[CH]CC(P(C)C)NC1 + O=[S](=O)C(F)(F)c1nnno1; 73.8
C-P: CC(=O)NC1CN[CH]CC1S(=O)(=O)C(F)(F)c1nnno1 + C[P]C; 65.5
C-S: CC(=O)NC1CNC(P(C)C)CC1[S](=O)=O + F[C](F)c1nnno1; 54.6